## Effects of one substituent, computed (gas phase, 298.15 K, machine-learned potential, ±0.02 eV)

### Bond dissociation enthalpy

substituent	molecule	product	bond dissociation enthalpy (eV)
ethynyl	C#Cc1nccc(C(N)=O)n1	C#Cc1n[c]cc(C(N)=O)n1 + [H]	4.666
nitro	NC(=O)c1ccnc([N+](=O)[O-])n1	NC(=O)c1c[c]nc([N+](=O)[O-])n1 + [H]	4.735
fluoro	NC(=O)c1ccnc(F)n1	NC(=O)c1c[c]nc(F)n1 + [H]	4.717
H	NC(=O)c1ccncn1	NC(=O)c1c[c]ncn1 + [H]	4.661
tert-butyl	CC(C)(C)c1nccc(C(N)=O)n1	CC(C)(C)c1n[c]cc(C(N)=O)n1 + [H]	4.620
dimethylamino	CN(C)c1nccc(C(N)=O)n1	CN(C)c1n[c]cc(C(N)=O)n1 + [H]	4.611
bromo	NC(=O)c1ccnc(Br)n1	NC(=O)c1c[c]nc(Br)n1 + [H]	4.696
benzyl	NC(=O)c1ccnc(Cc2ccccc2)n1	NC(=O)c1c[c]nc(Cc2ccccc2)n1 + [H]	4.649
chloro	NC(=O)c1ccnc(Cl)n1	NC(=O)c1c[c]nc(Cl)n1 + [H]	4.696
acetoxy	CC(=O)Oc1nccc(C(N)=O)n1	CC(=O)Oc1n[c]cc(C(N)=O)n1 + [H]	4.700
amino	NC(=O)c1ccnc(N)n1	NC(=O)c1c[c]nc(N)n1 + [H]	4.646
acetyl	CC(=O)c1nccc(C(N)=O)n1	CC(=O)c1n[c]cc(C(N)=O)n1 + [H]	4.676
methylthio	CSc1nccc(C(N)=O)n1	CSc1n[c]cc(C(N)=O)n1 + [H]	4.657
trifluoromethyl	NC(=O)c1ccnc(C(F)(F)F)n1	NC(=O)c1c[c]nc(C(F)(F)F)n1 + [H]	4.707
methyl	Cc1nccc(C(N)=O)n1	Cc1n[c]cc(C(N)=O)n1 + [H]	4.636
isopropyl	CC(C)c1nccc(C(N)=O)n1	CC(C)c1n[c]cc(C(N)=O)n1 + [H]	4.631
phenyl	NC(=O)c1ccnc(-c2ccccc2)n1	NC(=O)c1c[c]nc(-c2ccccc2)n1 + [H]	4.633
ethyl	CCc1nccc(C(N)=O)n1	CCc1n[c]cc(C(N)=O)n1 + [H]	4.640
hydroxymethyl	NC(=O)c1ccnc(CO)n1	NC(=O)c1c[c]nc(CO)n1 + [H]	4.695
acetamido	CC(=O)Nc1nccc(C(N)=O)n1	CC(=O)Nc1n[c]cc(C(N)=O)n1 + [H]	4.667

### Deprotonation enthalpy

substituent	molecule	product	deprotonation enthalpy (eV)
tert-butyl	CC(C)C(O)C(=O)OCC(C)(C)C	CC(C)C([O-])C(=O)OCC(C)(C)C	15.822
methylthio	CSCOC(=O)C(O)C(C)C	CSCOC(=O)C([O-])C(C)C	15.629
aminomethyl	CC(C)C(O)C(=O)OCCN	CC(C)C([O-])C(=O)OCCN	15.771
phenyl	CC(C)C(O)C(=O)OCc1ccccc1	CC(C)C([O-])C(=O)OCc1ccccc1	15.787
hydroxymethyl	CC(C)C(O)C(=O)OCCO	CC(C)C([O-])C(=O)OCCO	15.767
fluoro	CC(C)C(O)C(=O)OCF	CC(C)C([O-])C(=O)OCF	15.800
bromo	CC(C)C(O)C(=O)OCBr	CC(C)C([O-])C(=O)OCBr	15.720
chloro	CC(C)C(O)C(=O)OCCl	CC(C)C([O-])C(=O)OCCl	15.685
hydroxy	CC(C)C(O)C(=O)OCO	CC(C)C([O-])C(=O)OCO	15.835
acetyl	CC(=O)COC(=O)C(O)C(C)C	CC(=O)COC(=O)C([O-])C(C)C	15.590
acetamido	CC(=O)NCOC(=O)C(O)C(C)C	CC(=O)NCOC(=O)C([O-])C(C)C	15.812
isopropyl	CC(C)COC(=O)C(O)C(C)C	CC(C)COC(=O)C([O-])C(C)C	15.988
trifluoromethyl	CC(C)C(O)C(=O)OCC(F)(F)F	CC(C)C([O-])C(=O)OCC(F)(F)F	15.666
cyclopropyl	CC(C)C(O)C(=O)OCC1CC1	CC(C)C([O-])C(=O)OCC1CC1	15.936
mercapto	CC(C)C(O)C(=O)OCS	CC(C)C([O-])C(=O)OCS	15.850
nitro	CC(C)C(O)C(=O)OC[N+](=O)[O-]	CC(C)C([O-])C(=O)OC[N+](=O)[O-]	15.598
ethyl	CCCOC(=O)C(O)C(C)C	CCCOC(=O)C([O-])C(C)C	15.990
acetoxy	CC(=O)OCOC(=O)C(O)C(C)C	CC(=O)OCOC(=O)C([O-])C(C)C	15.819
carboxy	CC(C)C(O)C(=O)OCC(=O)O	CC(C)C([O-])C(=O)OCC(=O)O	15.524
methoxycarbonyl	COC(=O)COC(=O)C(O)C(C)C	COC(=O)COC(=O)C([O-])C(C)C	15.879

### Oxidation of the sulfur atom with hydrogen peroxide with OO

substituent	molecule	product	reaction enthalpy (eV)
methyl	CCSCBr	CCS(=O)CBr + O	-2.182
bromo	BrCSCBr	O=S(CBr)CBr + O	-2.067
ethyl	CCCSCBr	CCCS(=O)CBr + O	-2.175
dimethylamino	CN(C)CSCBr	CN(C)CS(=O)CBr + O	-2.098
H	CSCBr	CS(=O)CBr + O	-2.177
methoxy	COCSCBr	COCS(=O)CBr + O	-2.049
acetoxy	CC(=O)OCSCBr	CC(=O)OCS(=O)CBr + O	-2.038
ethynyl	C#CCSCBr	C#CCS(=O)CBr + O	-2.149
amino	NCSCBr	NCS(=O)CBr + O	-2.178
carbamoyl	NC(=O)CSCBr	NC(=O)CS(=O)CBr + O	-2.267
methylsulfonyl	CS(=O)(=O)CSCBr	CS(=O)(=O)CS(=O)CBr + O	-2.070
acetyl	CC(=O)CSCBr	CC(=O)CS(=O)CBr + O	-2.165
4-cyanophenyl	N#Cc1ccc(CSCBr)cc1	N#Cc1ccc(CS(=O)CBr)cc1 + O	-2.179
4-aminophenyl	Nc1ccc(CSCBr)cc1	Nc1ccc(CS(=O)CBr)cc1 + O	-2.198
vinyl	C=CCSCBr	C=CCS(=O)CBr + O	-2.091
aminomethyl	NCCSCBr	NCCS(=O)CBr + O	-2.127
cyano	N#CCSCBr	N#CCS(=O)CBr + O	-2.102
nitro	O=[N+]([O-])CSCBr	O=[N+]([O-])CS(=O)CBr + O	-1.977
propargyl	C#CCCSCBr	C#CCCS(=O)CBr + O	-2.176
mercapto	SCSCBr	O=S(CS)CBr + O	-2.217